Calculated reaction enthalpies from bond strengths (isolated molecules, 298.15 K, bond dissociation enthalpies in kJ/mol, machine-learned potential, ±3 kJ/mol):

O=C1OC(c2ccccc2)CC1c1ccccc1 + chloromethane, CCl → methane, C + O=C1OC(c2ccccc2)CC1c1cccc(Cl)c1: ΔH -21.9 kJ/mol
  broken: H-C in O=C1OC(c2ccccc2)CC1c1ccccc1 471.8, C-Cl in chloromethane, CCl 349.7
  formed: H-C in methane, C 438.0, C-Cl in O=C1OC(c2ccccc2)CC1c1cccc(Cl)c1 405.4

O=C(O)c1cc2ccc(Br)cc2o1 + hydrogen chloride, Cl → Clc1cc2ccc(Br)cc2o1 + formic acid, O=CO: ΔH 63.2 kJ/mol
  broken: C-C in O=C(O)c1cc2ccc(Br)cc2o1 467.4, Cl-H in hydrogen chloride, Cl 431.1
  formed: C-Cl in Clc1cc2ccc(Br)cc2o1 423.7, C-H in formic acid, O=CO 411.6